Vibrations, calculated (isolated molecules, harmonic):

**C#C[C@@H]1C(=O)N[C@H]1c1ccc(OC)cc1, C12H11NO2**

Harmonic vibrations (cm^-1): 28, 38, 55, 95, 117, 158, 184, 200, 244, 269, 338, 364, 386, 409, 425, 446, 486, 520, 561, 597, 641, 646, 659, 694, 730, 745, 791, 826, 848, 855, 917, 945, 975, 986, 1015, 1032, 1082, 1088, 1129, 1154, 1179, 1183, 1194, 1214, 1243, 1258, 1286, 1311, 1330, 1340, 1387, 1401, 1460, 1480, 1507, 1517, 1557, 1632, 1666, 1866, 2179, 3023, 3072, 3092, 3094, 3162, 3174, 3180, 3207, 3222, 3464, 3621
Zero-point energy: 5.528 eV
Entropy at 298.15 K (vibrations below 60 cm^-1 counted as 60): 489.1 J/(mol K)
Rotational constants (GHz): 1.494, 0.281, 0.252

**C#C[C@@H]1NC(=O)[C@@H]1C(=C)C, C8H9NO**

Harmonic vibrations (cm^-1): 55, 71, 112, 166, 187, 204, 245, 309, 380, 438, 443, 518, 520, 597, 652, 671, 682, 717, 779, 822, 928, 939, 953, 986, 1033, 1044, 1077, 1087, 1161, 1192, 1249, 1274, 1360, 1375, 1390, 1417, 1454, 1490, 1502, 1705, 1856, 2176, 3028, 3067, 3081, 3090, 3130, 3151, 3246, 3461, 3620
Zero-point energy: 4.097 eV
Entropy at 298.15 K (vibrations below 60 cm^-1 counted as 60): 414.2 J/(mol K)
Rotational constants (GHz): 1.613, 1.370, 0.913

**C#C[C@@H]1NC(=O)[C@H]1C(=C)C, C8H9NO**

Harmonic vibrations (cm^-1): 49, 61, 111, 147, 175, 189, 247, 347, 356, 435, 464, 494, 512, 574, 651, 673, 678, 724, 741, 868, 922, 927, 974, 984, 1044, 1051, 1072, 1074, 1166, 1188, 1250, 1292, 1330, 1373, 1388, 1421, 1457, 1491, 1502, 1704, 1859, 2176, 3032, 3075, 3093, 3113, 3134, 3147, 3237, 3462, 3625
Zero-point energy: 4.095 eV
Entropy at 298.15 K (vibrations below 60 cm^-1 counted as 60): 418.6 J/(mol K)
Rotational constants (GHz): 1.775, 1.093, 0.813

**C#C[C@@H]1NC(=O)[C@@H]1[C@@H]1CO1, C7H7NO2**

Harmonic vibrations (cm^-1): 64, 92, 116, 151, 199, 240, 356, 380, 424, 504, 524, 591, 650, 678, 726, 764, 800, 841, 914, 948, 972, 1008, 1078, 1104, 1106, 1176, 1177, 1182, 1200, 1263, 1290, 1344, 1380, 1386, 1434, 1528, 1858, 2179, 3074, 3099, 3120, 3137, 3223, 3462, 3626
Zero-point energy: 3.494 eV
Entropy at 298.15 K (vibrations below 60 cm^-1 counted as 60): 397.4 J/(mol K)
Rotational constants (GHz): 1.873, 1.409, 0.947